## Conformers, calculated (gas phase, atoms numbered as in the SMILES, hydrogens last, ±0.4 kJ/mol)

### C[C@@H](O/N=C\[C@@H]1CC[C@@](N)(C#N)C1)c1nnc[nH]1

conformer,shape,ΔE (kJ/mol)
1,C1-C2-O3-N4 -169°; C2-O3-N4-C5 176°; N4-C5-C6-C7 -169°; C8-C9-N10-H29 -176°; C1-C2-C14-N15 8°; hydrogen bond N18-H···N4 2.28 Å,0.0
2,C1-C2-O3-N4 -170°; C2-O3-N4-C5 175°; N4-C5-C6-C7 -169°; C8-C9-N10-H29 -176°; C1-C2-C14-N15 7°; hydrogen bond N18-H···N4 2.28 Å,0.1
3,C1-C2-O3-N4 64°; C2-O3-N4-C5 -178°; N4-C5-C6-C7 -167°; C8-C9-N10-H29 -176°; C1-C2-C14-N15 107°,4.0
4,C1-C2-O3-N4 -168°; C2-O3-N4-C5 175°; N4-C5-C6-C7 -166°; C8-C9-N10-H29 -178°; C1-C2-C14-N15 9°; hydrogen bond N18-H···N4 2.29 Å,6.5
5,C1-C2-O3-N4 64°; C2-O3-N4-C5 -172°; N4-C5-C6-C7 -111°; C8-C9-N10-H29 63°; C1-C2-C14-N15 105°; hydrogen bond N18-H···N4 2.30 Å,13.1

### C#C[C@@H]1C[C@H](NN)N(CC(=O)c2ccncc2)CN1

conformer,shape,ΔE (kJ/mol)
1,C4-C5-N6-N7 -51°; C5-N6-N7-H26 -79°; C5-N8-C9-C10 58°; N8-C9-C10-O11 9°; C9-C10-C12-C13 175°; C2 on C3 equatorial; N6 on C5 equatorial; C9 on N8 equatorial,0.0
2,C4-C5-N6-N7 -176°; C5-N6-N7-H26 25°; C5-N8-C9-C10 -76°; N8-C9-C10-O11 -1°; C9-C10-C12-C13 5°; C2 on C3 axial; N6 on C5 axial; C9 on N8 axial; hydrogen bond N7-H···N8 2.29 Å,4.1
3,C4-C5-N6-N7 -173°; C5-N6-N7-H26 28°; C5-N8-C9-C10 -157°; N8-C9-C10-O11 -1°; C9-C10-C12-C13 -5°; C2 on C3 axial; N6 on C5 axial; C9 on N8 axial; hydrogen bond N7-H···N8 2.26 Å,5.4
4,C4-C5-N6-N7 70°; C5-N6-N7-H26 -91°; C5-N8-C9-C10 -78°; N8-C9-C10-O11 -54°; C9-C10-C12-C13 150°; C2 on C3 equatorial; N6 on C5 equatorial; C9 on N8 equatorial,9.2

### C[C@@H]1CCC[C@@H]1CC[C@@H](NO)[C@H]1CCCC[C@@H]2OCCC[C@@H]2C1

conformer,shape,ΔE (kJ/mol)
1,C5-C6-C7-C8 177°; C6-C7-C8-C9 173°; C7-C8-C9-N10 58°; C8-C9-N10-O11 -88°; C9-N10-O11-H41 125°; C16 on C17 axial; C23 on C22 equatorial,0.0
2,C5-C6-C7-C8 177°; C6-C7-C8-C9 -158°; C7-C8-C9-N10 164°; C8-C9-N10-O11 173°; C9-N10-O11-H41 126°; C16 on C17 axial; C23 on C22 equatorial,1.7
3,C5-C6-C7-C8 179°; C6-C7-C8-C9 -179°; C7-C8-C9-N10 64°; C8-C9-N10-O11 -180°; C9-N10-O11-H41 125°,5.8
4,C5-C6-C7-C8 68°; C6-C7-C8-C9 -173°; C7-C8-C9-N10 -75°; C8-C9-N10-O11 61°; C9-N10-O11-H41 127°,11.8
5,C5-C6-C7-C8 58°; C6-C7-C8-C9 60°; C7-C8-C9-N10 52°; C8-C9-N10-O11 41°; C9-N10-O11-H41 129°,14.8

### C[C@@H]1CCC[C@@H]1CC[C@H](NO)[C@H]1CCCC[C@H]2OCCC[C@@H]2C1

conformer,shape,ΔE (kJ/mol)
1,C5-C6-C7-C8 66°; C6-C7-C8-C9 167°; C7-C8-C9-N10 -172°; C8-C9-N10-O11 160°; C9-N10-O11-H41 126°; C16 on C17 equatorial; C23 on C22 equatorial,0.0
2,C5-C6-C7-C8 64°; C6-C7-C8-C9 172°; C7-C8-C9-N10 -178°; C8-C9-N10-O11 70°; C9-N10-O11-H41 -124°; C16 on C17 equatorial; C23 on C22 equatorial,5.9
3,C5-C6-C7-C8 77°; C6-C7-C8-C9 -76°; C7-C8-C9-N10 -96°; C8-C9-N10-O11 68°; C9-N10-O11-H41 -127°; C16 on C17 equatorial; C23 on C22 equatorial,10.3
4,C5-C6-C7-C8 64°; C6-C7-C8-C9 86°; C7-C8-C9-N10 -60°; C8-C9-N10-O11 -71°; C9-N10-O11-H41 122°; C16 on C17 equatorial; C23 on C22 equatorial,11.8
5,C5-C6-C7-C8 98°; C6-C7-C8-C9 -61°; C7-C8-C9-N10 -60°; C8-C9-N10-O11 -72°; C9-N10-O11-H41 126°; C16 on C17 equatorial; C23 on C22 equatorial,14.7

### C[C@@H]1CCC[C@H]1CC[C@H](NO)[C@@H]1CCCC[C@@H]2OCCC[C@@H]2C1

conformer,shape,ΔE (kJ/mol)
1,C5-C6-C7-C8 -58°; C6-C7-C8-C9 -56°; C7-C8-C9-N10 -64°; C8-C9-N10-O11 162°; C9-N10-O11-H41 126°; C16 on C17 equatorial; C23 on C22 axial,0.0
2,C5-C6-C7-C8 -61°; C6-C7-C8-C9 -175°; C7-C8-C9-N10 -58°; C8-C9-N10-O11 -73°; C9-N10-O11-H41 124°; C16 on C17 equatorial; C23 on C22 axial,3.8
3,C5-C6-C7-C8 -55°; C6-C7-C8-C9 -54°; C7-C8-C9-N10 -70°; C8-C9-N10-O11 146°; C9-N10-O11-H41 117°; C16 on C17 equatorial; C23 on C22 axial,6.6
4,C5-C6-C7-C8 -69°; C6-C7-C8-C9 172°; C7-C8-C9-N10 -70°; C8-C9-N10-O11 -73°; C9-N10-O11-H41 128°; C16 on C17 equatorial; C23 on C22 axial,12.1
5,C5-C6-C7-C8 -63°; C6-C7-C8-C9 175°; C7-C8-C9-N10 -176°; C8-C9-N10-O11 73°; C9-N10-O11-H41 -125°; C16 on C17 equatorial; C23 on C22 axial,16.2

### CC(=O)C/C(C)=N/O

conformer,shape,ΔE (kJ/mol)
1,C1-C2-C4-C5 83°; C2-C4-C5-C6 68°; C5-N7-O8-H17 179°,0.0
2,C1-C2-C4-C5 -178°; C2-C4-C5-C6 64°; C5-N7-O8-H17 -180°,1.2
3,C1-C2-C4-C5 175°; C2-C4-C5-C6 65°; C5-N7-O8-H17 -180°,1.3
4,C1-C2-C4-C5 78°; C2-C4-C5-C6 -180°; C5-N7-O8-H17 -178°,6.3